Bond lengths and angles (computed, isolated molecules, atoms numbered as in the SMILES, hydrogens last)

**N#CCOC(=N)CBr**

bond: length (Å)
N1#C2: 1.155
C2-C3: 1.463
C3-O4: 1.424
O4-C5: 1.354
C5=N6: 1.260
C5-C7: 1.505
C7-Br8: 1.925

angle: value (degrees)
N1-C2-C3: 178.5
C2-C3-O4: 107.1
C3-O4-C5: 114.0
O4-C5-N6: 121.4
O4-C5-C7: 107.5
N6-C5-C7: 131.1
C5-C7-Br8: 112.9

**N#CCOC(=N)CC(=O)O**

bond: length (Å)
N1#C2: 1.155
C2-C3: 1.463
C3-O4: 1.422
O4-C5: 1.358
C5=N6: 1.260
C5-C7: 1.504
C7-C8: 1.503
C8=O9: 1.203
C8-O10: 1.343

angle: value (degrees)
N1-C2-C3: 178.3
C2-C3-O4: 107.2
C3-O4-C5: 113.8
O4-C5-N6: 121.1
O4-C5-C7: 107.8
N6-C5-C7: 131.1
C5-C7-C8: 116.3
C7-C8-O9: 127.3
C7-C8-O10: 110.0
O9-C8-O10: 122.7